Calculated forces (±0.009 eV/Å), one bond to hydrogen stretched or pressed. Atoms in the order of the SMILES, hydrogens last

molecule                   bond    relaxed length (Å)  length (Å)  force on H, away from its neighbour (eV/Å)  energy above the relaxed shape (eV)
CC(=O)N[C@@H]1N[C@@H]1C=O  C1–H10  1.089               1.003       3.703                                       0.147
N#CCOC(=N)Cc1cccs1         N6–H15  1.016               0.934       4.547                                       0.169